Enthalpies of isomers of C13H19N3O2 (calculated, gas phase, 298.15 K, ±1.2 kJ/mol)

isomer	ΔH relative to the lowest isomer listed (kJ/mol)
ONc1cc(C[C@@H]2CN[C@H]3CCCO[C@H]23)ccn1	14
ONc1cc(C[C@@H]2CN[C@@H]3CCCO[C@H]23)ccn1	10
ONc1cc(C[C@@H]2CN[C@@H]3CCCO[C@@H]23)ccn1	9
ONc1cc(C[C@@H]2CN[C@H]3CCCO[C@@H]23)ccn1	0